Conformers (calculated, isolated molecules, atoms numbered as in the SMILES, hydrogens last, from a machine-learned potential, ±0.1 kcal/mol):

C=C[C@H](C[C@H](C=C)NC(C)=O)c1ccc(C)cc1

{"conformer": "1", "shape": "C1-C2-C3-C4 4°; C2-C3-C4-C5 174°; C3-C4-C5-C6 -162°; C4-C5-C6-C7 124°; C4-C5-N8-C9 -145°", "delta_e_kcal_per_mol": 0.00}
{"conformer": "2", "shape": "C1-C2-C3-C4 3°; C2-C3-C4-C5 -180°; C3-C4-C5-C6 -65°; C4-C5-C6-C7 119°; C4-C5-N8-C9 -77°", "delta_e_kcal_per_mol": 0.04}
{"conformer": "3", "shape": "C1-C2-C3-C4 -105°; C2-C3-C4-C5 77°; C3-C4-C5-C6 -168°; C4-C5-C6-C7 119°; C4-C5-N8-C9 -112°", "delta_e_kcal_per_mol": 0.60}
{"conformer": "4", "shape": "C1-C2-C3-C4 -114°; C2-C3-C4-C5 172°; C3-C4-C5-C6 -164°; C4-C5-C6-C7 113°; C4-C5-N8-C9 61°", "delta_e_kcal_per_mol": 0.94}
{"conformer": "5", "shape": "C1-C2-C3-C4 -120°; C2-C3-C4-C5 57°; C3-C4-C5-C6 174°; C4-C5-C6-C7 112°; C4-C5-N8-C9 59°", "delta_e_kcal_per_mol": 1.33}

C=C[C@@H](C[C@H](C=C)c1ccc(Cl)cc1)OC

{"conformer": "1", "shape": "C1-C2-C3-C4 117°; C2-C3-C4-C5 177°; C3-C4-C5-C6 180°; C4-C5-C6-C7 -2°; C4-C5-C8-C9 -103°", "delta_e_kcal_per_mol": 0.00}
{"conformer": "2", "shape": "C1-C2-C3-C4 117°; C2-C3-C4-C5 177°; C3-C4-C5-C6 179°; C4-C5-C6-C7 114°; C4-C5-C8-C9 -114°", "delta_e_kcal_per_mol": 0.45}
{"conformer": "3", "shape": "C1-C2-C3-C4 117°; C2-C3-C4-C5 178°; C3-C4-C5-C6 -179°; C4-C5-C6-C7 114°; C4-C5-C8-C9 61°", "delta_e_kcal_per_mol": 0.51}
{"conformer": "4", "shape": "C1-C2-C3-C4 -107°; C2-C3-C4-C5 -179°; C3-C4-C5-C6 179°; C4-C5-C6-C7 113°; C4-C5-C8-C9 -115°", "delta_e_kcal_per_mol": 1.04}
{"conformer": "5", "shape": "C1-C2-C3-C4 120°; C2-C3-C4-C5 -65°; C3-C4-C5-C6 -65°; C4-C5-C6-C7 119°; C4-C5-C8-C9 -130°", "delta_e_kcal_per_mol": 1.76}

C=C[C@H](C[C@H](C=C)B(O)O)c1ccc(F)cc1

{"conformer": "1", "shape": "C1-C2-C3-C4 4°; C2-C3-C4-C5 177°; C3-C4-C5-C6 -62°; C4-C5-C6-C7 136°; C4-C5-B8-O9 155°", "delta_e_kcal_per_mol": 0.00}
{"conformer": "2", "shape": "C1-C2-C3-C4 -112°; C2-C3-C4-C5 65°; C3-C4-C5-C6 -180°; C4-C5-C6-C7 127°; C4-C5-B8-O9 47°", "delta_e_kcal_per_mol": 3.71}
{"conformer": "3", "shape": "C1-C2-C3-C4 1°; C2-C3-C4-C5 -177°; C3-C4-C5-C6 -156°; C4-C5-C6-C7 125°; C4-C5-B8-O9 -128°", "delta_e_kcal_per_mol": 5.74}
{"conformer": "4", "shape": "C1-C2-C3-C4 -114°; C2-C3-C4-C5 61°; C3-C4-C5-C6 57°; C4-C5-C6-C7 104°; C4-C5-B8-O9 142°", "delta_e_kcal_per_mol": 6.35}

C=C[C@@H](C[C@H](C=C)c1ccc(F)cc1)OC

{"conformer": "1", "shape": "C1-C2-C3-C4 117°; C2-C3-C4-C5 177°; C3-C4-C5-C6 180°; C4-C5-C6-C7 -3°; C4-C5-C8-C9 -103°", "delta_e_kcal_per_mol": 0.00}
{"conformer": "2", "shape": "C1-C2-C3-C4 116°; C2-C3-C4-C5 -69°; C3-C4-C5-C6 -71°; C4-C5-C6-C7 -10°; C4-C5-C8-C9 75°", "delta_e_kcal_per_mol": 2.12}
{"conformer": "3", "shape": "C1-C2-C3-C4 122°; C2-C3-C4-C5 -157°; C3-C4-C5-C6 -50°; C4-C5-C6-C7 120°; C4-C5-C8-C9 61°", "delta_e_kcal_per_mol": 2.90}
{"conformer": "4", "shape": "C1-C2-C3-C4 130°; C2-C3-C4-C5 -74°; C3-C4-C5-C6 -171°; C4-C5-C6-C7 -4°; C4-C5-C8-C9 61°", "delta_e_kcal_per_mol": 3.04}
{"conformer": "5", "shape": "C1-C2-C3-C4 10°; C2-C3-C4-C5 176°; C3-C4-C5-C6 178°; C4-C5-C6-C7 113°; C4-C5-C8-C9 62°", "delta_e_kcal_per_mol": 3.05}

C=C[C@H](C[C@H](C=C)C(=O)OC)c1ccc(N)cc1

{"conformer": "1", "shape": "C1-C2-C3-C4 2°; C2-C3-C4-C5 177°; C3-C4-C5-C6 -64°; C4-C5-C6-C7 125°; C4-C5-C8-O9 46°", "delta_e_kcal_per_mol": 0.00}
{"conformer": "2", "shape": "C1-C2-C3-C4 3°; C2-C3-C4-C5 176°; C3-C4-C5-C6 -65°; C4-C5-C6-C7 128°; C4-C5-C8-O9 34°", "delta_e_kcal_per_mol": 0.02}
{"conformer": "3", "shape": "C1-C2-C3-C4 3°; C2-C3-C4-C5 178°; C3-C4-C5-C6 -64°; C4-C5-C6-C7 118°; C4-C5-C8-O9 95°", "delta_e_kcal_per_mol": 0.19}
{"conformer": "4", "shape": "C1-C2-C3-C4 -116°; C2-C3-C4-C5 179°; C3-C4-C5-C6 -63°; C4-C5-C6-C7 122°; C4-C5-C8-O9 -102°", "delta_e_kcal_per_mol": 0.62}
{"conformer": "5", "shape": "C1-C2-C3-C4 -106°; C2-C3-C4-C5 66°; C3-C4-C5-C6 -180°; C4-C5-C6-C7 121°; C4-C5-C8-O9 -119°", "delta_e_kcal_per_mol": 0.97}

C=C[C@H](C[C@H](C=C)OC)c1ccc(N)cc1

{"conformer": "1", "shape": "C1-C2-C3-C4 -115°; C2-C3-C4-C5 180°; C3-C4-C5-C6 -62°; C4-C5-C6-C7 118°; C4-C5-O8-C9 -168°", "delta_e_kcal_per_mol": 0.00}
{"conformer": "2", "shape": "C1-C2-C3-C4 11°; C2-C3-C4-C5 72°; C3-C4-C5-C6 -170°; C4-C5-C6-C7 -106°; C4-C5-O8-C9 -158°", "delta_e_kcal_per_mol": 1.27}
{"conformer": "3", "shape": "C1-C2-C3-C4 -115°; C2-C3-C4-C5 -178°; C3-C4-C5-C6 -57°; C4-C5-C6-C7 -102°; C4-C5-O8-C9 -159°", "delta_e_kcal_per_mol": 1.27}
{"conformer": "4", "shape": "C1-C2-C3-C4 5°; C2-C3-C4-C5 173°; C3-C4-C5-C6 78°; C4-C5-C6-C7 112°; C4-C5-O8-C9 -166°", "delta_e_kcal_per_mol": 1.47}
{"conformer": "5", "shape": "C1-C2-C3-C4 -114°; C2-C3-C4-C5 176°; C3-C4-C5-C6 -70°; C4-C5-C6-C7 110°; C4-C5-O8-C9 -84°", "delta_e_kcal_per_mol": 1.73}